## Reaction enthalpies from bond strengths, computed (isolated molecules, 298.15 K, bond dissociation enthalpies in kJ/mol, ±2 kJ/mol)

CCOc1ncno1 + chlorine, ClCl → ClCCOc1ncno1 + hydrogen chloride, Cl
Broken: C-H in CCOc1ncno1 431.8, Cl-Cl in chlorine, ClCl 242.0
Formed: C-Cl in ClCCOc1ncno1 351.0, H-Cl in hydrogen chloride, Cl 431.1
ΔH = 673.8 - 782.1 = -108.3 kJ/mol